# Calculated conformers (gas phase, atoms numbered as in the SMILES, hydrogens last, machine-learned potential, ±0.1 kcal/mol)

## C/C(=C/c1ccccc1)CC(=O)O

conformer: shape | energy above the lowest (kcal/mol)
1: C2-C3-C4-C5 133°; C1-C2-C10-C11 -74°; C2-C10-C11-O12 -14°; C10-C11-O13-H25 178° | 0.00
2: C2-C3-C4-C5 46°; C1-C2-C10-C11 72°; C2-C10-C11-O12 66°; C10-C11-O13-H25 180° | 0.33
3: C2-C3-C4-C5 136°; C1-C2-C10-C11 -66°; C2-C10-C11-O12 93°; C10-C11-O13-H25 178° | 0.50
4: C2-C3-C4-C5 -95°; C1-C2-C10-C11 -71°; C2-C10-C11-O12 -9°; C10-C11-O13-H25 179° | 1.53

## C/C(=C\c1ccccc1)CC(=O)O

1: C2-C3-C4-C5 139°; C1-C2-C10-C11 67°; C2-C10-C11-O12 5°; C10-C11-O13-H25 -179° | 0.00
2: C2-C3-C4-C5 139°; C1-C2-C10-C11 -73°; C2-C10-C11-O12 84°; C10-C11-O13-H25 177° | 0.46
3: C2-C3-C4-C5 -42°; C1-C2-C10-C11 75°; C2-C10-C11-O12 104°; C10-C11-O13-H25 178° | 0.94
4: C2-C3-C4-C5 -141°; C1-C2-C10-C11 82°; C2-C10-C11-O12 100°; C10-C11-O13-H25 178° | 0.96

## C/C(=C/c1ccccc1)Oc1ccccc1

1: C2-C3-C4-C5 1°; C1-C2-O10-C11 72°; C2-O10-C11-C12 23° | 0.00
2: C2-C3-C4-C5 170°; C1-C2-O10-C11 79°; C2-O10-C11-C12 -164° | 0.05
3: C2-C3-C4-C5 -168°; C1-C2-O10-C11 73°; C2-O10-C11-C12 -162° | 0.05
4: C2-C3-C4-C5 162°; C1-C2-O10-C11 98°; C2-O10-C11-C12 -177° | 0.33